Bond strengths (calculated, isolated molecules, 298.15 K, from a machine-learned potential, ±0.02 eV)

C=CCC(O)CN(C)C:

bond: radicals formed | bond dissociation enthalpy (eV)
C-H: [CH]=CCC(O)CN(C)C + hydrogen atom ([H]) | 4.810
C-H: C=[C]CC(O)CN(C)C + hydrogen atom ([H]) | 4.673
O-H: C=CCC([O])CN(C)C + hydrogen atom ([H]) | 4.571
C-C: vinyl radical ([CH]=C) + [CH2]C(O)CN(C)C | 4.400
C-O: C=CC[CH]CN(C)C + hydroxyl radical ([OH]) | 4.254
C-H: C=CCC(O)[CH]N(C)C + hydrogen atom ([H]) | 4.064
C-H: [CH2]N(C)CC(O)CC=C + hydrogen atom ([H]) | 4.054
C-H: C=CC[C](O)CN(C)C + hydrogen atom ([H]) | 4.011
C-H: C=C[CH]C(O)CN(C)C + hydrogen atom ([H]) | 3.730
C-N: [CH2]C(O)CC=C + C[N]C | 3.541
C-C: C=CC[CH]O + [CH2]N(C)C | 3.455
C-N: C=CCC(O)C[N]C + methyl radical ([CH3]) | 3.397
C-C: allyl radical ([CH2]C=C) + CN(C)C[CH]O | 3.077

COC1COCO1:

C-H: CO[C]1COCO1 + hydrogen atom ([H]) | 4.252
C-H: [CH2]OC1COCO1 + hydrogen atom ([H]) | 4.231
C-H: COC1[CH]OCO1 + hydrogen atom ([H]) | 4.170
C-H: COC1CO[CH]O1 + hydrogen atom ([H]) | 4.118
C-O: methoxy radical (C[O]) + [CH]1COCO1 | 3.936
C-O: methyl radical ([CH3]) + [O]C1COCO1 | 3.680

CC#CC(O)CC(C)=O:

C-C: methyl radical ([CH3]) + [C]#CC(O)CC(C)=O | 5.444
C-C: [C]#CC + CC(=O)C[CH]O | 5.094
O-H: CC#CC([O])CC(C)=O + hydrogen atom ([H]) | 4.700
C-H: [CH2]C(=O)CC(O)C#CC + hydrogen atom ([H]) | 4.177
C-H: CC#CC(O)[CH]C(C)=O + hydrogen atom ([H]) | 4.111
C-H: [CH2]C#CC(O)CC(C)=O + hydrogen atom ([H]) | 3.950
C-C: [CH2]C(O)C#CC + acetyl radical (C[C]=O) | 3.742
C-C: CC#CC(O)C[C]=O + methyl radical ([CH3]) | 3.709
C-O: CC#C[CH]CC(C)=O + hydroxyl radical ([OH]) | 3.636
C-H: CC#C[C](O)CC(C)=O + hydrogen atom ([H]) | 3.632
C-C: CC#C[CH]O + [CH2]C(C)=O | 3.070

CC(CCCO)C(=O)O:

C-O: CC([C]=O)CCCO + hydroxyl radical ([OH]) | 4.747
O-H: CC(CCCO)C([O])=O + hydrogen atom ([H]) | 4.744
O-H: CC(CCC[O])C(=O)O + hydrogen atom ([H]) | 4.555
C-H: [CH2]C(CCCO)C(=O)O + hydrogen atom ([H]) | 4.391
C-H: CC([CH]CCO)C(=O)O + hydrogen atom ([H]) | 4.290
C-H: CC(C[CH]CO)C(=O)O + hydrogen atom ([H]) | 4.255
C-H: CC(CC[CH]O)C(=O)O + hydrogen atom ([H]) | 4.131
C-O: [CH2]CCC(C)C(=O)O + hydroxyl radical ([OH]) | 4.116
C-C: C[CH]CCCO + O=[C]O | 3.997
C-H: C[C](CCCO)C(=O)O + hydrogen atom ([H]) | 3.947
C-C: [CH2]C(C)C(=O)O + [CH2]CO | 3.936
C-C: [CH2]CC(C)C(=O)O + [CH2]O | 3.786
C-C: methyl radical ([CH3]) + O=C(O)[CH]CCCO | 3.613
C-C: C[CH]C(=O)O + [CH2]CCO | 3.586